Calculated enthalpies of isomers (isolated molecules, 298.15 K)

C9H9NO2 (±0.2 kcal/mol):

isomer: ΔH relative to the lowest isomer listed (kcal/mol)
COC(=O)/C=C/C=C/C=C\C#N: 0.0
COC(=O)/C=C/C=C/C=C/C#N: 0.2
COC(=O)/C=C/C=C\C=C/C#N: 1.5
COC(=O)/C=C/C=C\C=C\C#N: 1.9

C6H11N3O3 (±0.2 kcal/mol):

CC(=O)N[C@H]1CN[C@@H]([N+](=O)[O-])C1: 0.0
CC(=O)N[C@H]1CN[C@H]([N+](=O)[O-])C1: 0.7

C10H11F2NO4 (±0.7 kcal/mol):

O=C(OC(F)F)c1cccc(N(O)CCO)c1: 0.0
CO[C@](O)(CC(F)F)c1ccc([N+](=O)[O-])cc1: 31.2

C10H13NO2S (±0.2 kcal/mol):

COc1ccc(C/N=C/[S@](C)=O)cc1: 0.0
COc1ccc(C/N=C\[S@](C)=O)cc1: 1.0

C6H9F3O3 (±0.5 kcal/mol):

CC(=O)O[C@H](C)COC(F)(F)F: 0.0
CC(C)OC(=O)COC(F)(F)F: 4.2
O=C(CCCO)OCC(F)(F)F: 7.0
CCCOC(=O)COC(F)(F)F: 8.0
COCCO/C=C\OC(F)(F)F: 53.1

C6H13FSi (±0.4 kcal/mol):

C/C(F)=C/[Si](C)(C)C: 0.0
C[Si](C)(C)/C=C/CF: 9.7
F[C@@H]1CC[C@@H]([SiH3])CC1: 16.6
FC[C@H]1CC[C@@H]([SiH3])C1: 25.0

C6H11F3OSi (±0.5 kcal/mol):

C[Si](C)(C)O/C=C/C(F)(F)F: 0.0
FC(F)(F)O[SiH2]CC1CCC1: 23.0
FC(F)(F)O[C@H]1CC[C@H]([SiH3])C1: 42.0
FC(F)(F)OC[SiH2]C1CCC1: 61.7

C10H11NO4 (±0.2 kcal/mol):

CC(=O)NCOC(=O)/C=C/c1ccco1: 0.0
CC(=O)NCOC(=O)/C=C\c1ccco1: 3.3